One bond to hydrogen stretched or pressed: computed positions (Å) and forces (kJ/mol/Å, ±0.9); atoms in the order of the SMILES, hydrogens last

molecule,bond,relaxed length (Å),length (Å),"force on H, away from its neighbour (kJ/mol/Å)",energy above the relaxed shape (kJ/mol)
C[C@H](C[Si](C)(C)C)OC(=O)CC(F)(F)F,C1–H16,1.088,1.198,-259.7,15.8
CC(C)(C)/C=N/CCC#N,C3–H16,1.090,1.199,-252.6,15.2
CCCC(=O)C1CC1,C1–H11,1.090,1.308,-376.6,50.6
CC(=O)OC(=O)[C@H]1CO1,C1–H10,1.088,1.002,362.6,14.5
CC(=O)O[C@H](CCF)c1ccc(C#N)cc1,C15–H27,1.080,0.993,379.2,15.1
C[S@](=O)[C@@H]1O[C@H]1C(C)(C)C,C10–H22,1.089,1.307,-378.7,50.4
CC#CC(=S)CCOC,C6–H13,1.092,1.421,-419.4,93.4

# C[C@H](C[Si](C)(C)C)OC(=O)CC(F)(F)F

atom x y z Fx Fy Fz
C1 -1.548 1.324 -2.385 138.0 151.9 -103.5
C2 -0.753 0.440 -1.448 9.3 7.3 -4.7
C3 -1.594 -0.586 -0.714 -0.2 1.5 -1.8
Si4 -0.684 -1.645 0.559 0.1 0.2 0.7
C5 -0.585 -0.768 2.204 3.3 -1.1 0.2
C6 -1.661 -3.225 0.771 -0.2 1.8 -1.1
C7 1.025 -2.041 -0.084 -2.2 -1.4 -1.8
O8 -0.140 1.279 -0.424 -0.5 -1.8 1.1
C9 0.994 1.895 -0.769 3.2 -0.2 -3.7
O10 1.540 1.802 -1.837 -0.8 0.5 4.5
C11 1.521 2.736 0.375 0.2 2.1 -3.2
C12 2.734 2.109 1.015 1.3 0.7 -1.6
F13 2.472 0.870 1.451 0.1 -1.3 0.4
F14 3.767 2.028 0.180 -1.2 -0.1 1.1
F15 3.126 2.829 2.072 -0.1 0.3 0.6
H16 -0.838 2.118 -2.933 -154.8 -172.0 117.8
H17 -2.030 0.709 -3.144 5.6 5.3 -5.4
H18 -2.322 1.852 -1.829 5.0 6.8 -3.9
H19 0.061 -0.043 -1.990 -1.9 0.7 0.7
H20 -2.442 -0.086 -0.238 -1.4 0.8 1.1
H21 -2.019 -1.256 -1.467 -0.5 -1.3 -0.9
H22 -0.102 -1.402 2.950 -0.8 1.0 -1.0
H23 -1.582 -0.522 2.572 -1.4 0.6 0.7
H24 -0.013 0.155 2.128 -0.8 -0.4 -0.2
H25 -2.682 -3.017 1.094 -0.5 0.2 0.4
H26 -1.202 -3.872 1.520 0.7 -0.6 1.1
H27 -1.715 -3.784 -0.164 -0.2 -1.0 -1.1
H28 1.547 -2.708 0.603 0.4 -0.2 0.7
H29 0.975 -2.539 -1.054 0.3 0.4 1.0
H30 1.634 -1.144 -0.197 1.0 1.1 -0.1
H31 1.819 3.709 -0.011 -0.4 -1.9 0.3
H32 0.763 2.856 1.143 -0.6 -0.1 1.8

# CC(C)(C)/C=N/CCC#N

atom x y z Fx Fy Fz
C1 -0.560 0.418 2.049 -5.3 -0.7 -2.6
C2 -0.101 -0.716 1.146 6.5 -8.8 -7.6
C3 -1.292 -1.588 0.736 67.2 -166.7 -131.6
C4 0.938 -1.582 1.864 1.6 -0.5 4.9
C5 0.523 -0.196 -0.118 -0.5 -3.9 -2.1
N6 0.635 1.036 -0.393 0.0 3.7 -0.4
C7 1.185 1.366 -1.692 2.0 2.0 1.3
C8 0.083 1.981 -2.556 -0.3 0.8 0.8
C9 -0.982 1.010 -2.806 3.6 4.0 0.6
N10 -1.798 0.210 -2.976 -4.1 -4.1 -1.1
H11 0.275 1.057 2.330 1.6 -0.1 -0.1
H12 -1.299 1.039 1.547 0.1 0.1 0.3
H13 -1.007 0.007 2.954 -0.3 -0.5 1.8
H14 -2.039 -1.002 0.201 2.3 -6.2 -6.6
H15 -1.758 -2.018 1.624 3.1 -7.7 -5.4
H16 -0.946 -2.488 0.023 -74.2 189.2 150.1
H17 1.791 -0.983 2.184 -1.6 -0.4 -0.5
H18 0.493 -2.043 2.746 0.9 1.5 -1.9
H19 1.303 -2.381 1.217 -1.0 0.3 -1.2
H20 0.869 -0.968 -0.822 -0.6 0.8 2.4
H21 1.610 0.494 -2.202 0.1 -1.2 -0.2
H22 1.970 2.110 -1.562 -1.6 -1.3 -0.3
H23 0.486 2.314 -3.511 0.2 0.0 -0.5
H24 -0.345 2.842 -2.045 0.1 -0.5 -0.1

# CCCC(=O)C1CC1

atom x y z Fx Fy Fz
C1 -3.247 0.358 0.709 -94.4 -59.4 -295.4
C2 -1.877 -0.269 0.924 -10.9 -4.7 -25.1
C3 -0.843 0.293 -0.032 3.8 0.6 -1.1
C4 0.537 -0.297 0.139 -1.8 3.5 -1.4
O5 0.783 -1.139 0.978 0.6 -3.2 3.3
C6 1.589 0.212 -0.779 -0.9 1.2 -3.0
C7 2.991 0.311 -0.220 2.1 0.3 -1.8
C8 2.667 -0.767 -1.190 0.4 2.6 -0.1
H9 -3.983 -0.053 1.398 -8.0 -5.2 -17.2
H10 -3.212 1.437 0.863 -5.9 0.0 -19.2
H11 -3.677 0.144 -0.508 121.7 63.8 350.7
H12 -1.542 -0.106 1.948 -4.0 3.4 2.9
H13 -1.931 -1.351 0.794 0.2 1.4 1.4
H14 -0.752 1.378 0.082 -0.3 0.0 -0.3
H15 -1.142 0.135 -1.074 -1.7 -0.4 2.1
H16 1.284 0.955 -1.502 0.2 -1.4 1.9
H17 3.591 1.143 -0.553 -0.8 -1.1 0.8
H18 3.094 0.025 0.816 0.1 0.0 0.4
H19 2.556 -1.765 -0.796 0.1 -0.6 -0.2
H20 3.042 -0.683 -2.199 -0.4 -0.6 1.6

# CC(=O)OC(=O)[C@H]1CO1

atom x y z Fx Fy Fz
C1 -2.174 -0.009 1.207 75.3 200.6 264.4
C2 -0.821 0.586 1.000 0.3 12.8 6.9
O3 -0.551 1.742 0.851 1.1 -4.5 -0.3
O4 0.151 -0.385 1.031 -0.1 -3.2 0.6
C5 1.392 0.036 0.571 0.9 1.4 -1.2
O6 2.350 0.038 1.275 -0.3 -0.4 0.7
C7 1.434 0.324 -0.893 1.1 1.3 -0.9
C8 1.069 -0.759 -1.816 -2.1 1.0 0.6
O9 0.208 0.353 -1.599 -0.8 -0.7 0.0
H10 -2.389 -0.601 0.428 -79.3 -214.7 -281.2
H11 -2.907 0.785 1.285 1.2 3.6 5.7
H12 -2.174 -0.620 2.106 1.2 4.6 4.8
H13 2.176 1.055 -1.183 -0.2 -0.6 0.0
H14 1.543 -0.796 -2.787 1.0 -0.1 -0.3
H15 0.712 -1.695 -1.407 0.6 -0.9 0.1

# CC(=O)O[C@H](CCF)c1ccc(C#N)cc1

atom x y z Fx Fy Fz
C1 -2.568 -0.908 2.426 4.0 -1.0 -0.1
C2 -1.979 -0.080 1.324 -2.3 -1.8 2.1
O3 -2.010 1.119 1.252 -0.1 1.5 0.0
O4 -1.382 -0.865 0.397 1.1 0.8 -0.7
C5 -0.746 -0.155 -0.686 -0.1 -1.6 -1.4
C6 -0.562 -1.169 -1.801 0.0 -0.6 -1.3
C7 -1.872 -1.691 -2.337 -0.4 1.0 -0.8
F8 -2.591 -0.643 -2.901 0.6 -0.7 0.7
C9 0.562 0.435 -0.232 -1.0 0.0 2.1
C10 0.835 1.783 -0.446 -1.2 -2.9 -1.5
C11 2.052 2.326 -0.061 3.8 7.6 0.8
C12 3.004 1.516 0.557 -6.1 0.3 -3.8
C13 4.265 2.069 0.960 -0.3 0.0 -0.7
N14 5.285 2.514 1.282 0.2 0.0 0.5
C15 2.735 0.165 0.787 -252.5 208.9 -163.1
C16 1.517 -0.368 0.392 -2.1 6.8 -3.6
H17 -3.193 -1.696 2.012 -0.6 -0.4 -0.8
H18 -3.145 -0.272 3.085 -1.0 1.3 0.9
H19 -1.762 -1.383 2.985 -1.1 0.6 -0.9
H20 -1.411 0.644 -1.009 -0.2 0.0 0.0
H21 -0.001 -0.698 -2.609 -0.2 0.0 0.5
H22 0.030 -2.010 -1.435 0.2 0.4 0.4
H23 -1.707 -2.434 -3.116 -0.2 0.6 -0.2
H24 -2.485 -2.120 -1.547 -0.1 -0.4 0.6
H25 0.084 2.413 -0.901 0.1 0.0 0.1
H26 2.265 3.374 -0.222 -1.2 -3.2 -0.1
H27 3.417 -0.404 1.232 260.0 -217.5 169.9
H28 1.303 -1.412 0.578 0.7 0.4 0.4

# C[S@](=O)[C@@H]1O[C@H]1C(C)(C)C

atom x y z Fx Fy Fz
C1 2.927 2.419 -0.589 -0.8 -0.6 -1.3
S2 2.507 1.221 0.678 -1.2 0.2 0.3
O3 3.514 0.137 0.606 0.8 -0.6 0.1
C4 1.057 0.600 -0.185 2.0 0.7 0.8
O5 -0.049 1.489 -0.200 -1.2 0.3 -0.8
C6 -0.138 0.287 0.591 1.9 -0.9 -1.2
C7 -1.163 -0.751 0.195 24.4 -9.3 -5.6
C8 -2.535 -0.229 0.622 -1.8 1.1 -8.3
C9 -0.829 -2.033 0.955 0.1 -0.3 2.5
C10 -1.158 -1.013 -1.307 268.0 -143.3 -86.7
H11 3.134 1.883 -1.514 -0.1 0.2 0.6
H12 3.816 2.946 -0.253 0.6 0.4 0.3
H13 2.095 3.111 -0.707 -0.1 0.3 0.2
H14 1.300 0.086 -1.111 -1.0 1.4 1.5
H15 -0.086 0.488 1.658 -0.1 -0.2 1.5
H16 -2.560 -0.027 1.694 1.5 -0.4 -0.9
H17 -2.778 0.693 0.093 -0.3 0.2 0.8
H18 -3.306 -0.966 0.398 -2.2 -1.4 0.3
H19 -0.854 -1.871 2.033 -0.5 0.4 0.2
H20 0.164 -2.398 0.688 -1.1 1.2 -0.7
H21 -1.554 -2.811 0.714 -0.7 -0.4 -0.2
H22 -0.054 -1.599 -1.690 -321.9 167.8 108.0
H23 -1.987 -1.674 -1.563 16.5 -10.1 -5.5
H24 -1.277 -0.086 -1.867 17.2 -6.4 -6.1

# CC#CC(=S)CCOC

atom x y z Fx Fy Fz
C1 1.891 0.478 -2.952 -2.8 -0.6 -1.4
C2 1.714 0.303 -1.517 0.2 -1.4 4.8
C3 1.602 0.128 -0.324 -1.9 -1.7 -5.1
C4 1.453 -0.056 1.079 -0.7 37.5 -4.7
S5 2.476 -1.011 1.914 -3.1 -1.2 5.2
C6 0.319 0.695 1.731 73.9 314.8 -25.8
C7 -1.015 0.423 1.067 -3.6 37.1 -8.8
O8 -1.290 -0.952 1.186 10.0 -3.3 6.6
C9 -2.509 -1.292 0.569 -1.2 3.2 -2.6
H10 1.535 -0.404 -3.483 0.2 0.6 0.6
H11 2.944 0.612 -3.191 1.1 0.7 -0.3
H12 1.338 1.342 -3.314 0.8 -0.2 0.2
H13 0.593 2.086 1.632 -81.8 -410.4 27.9
H14 0.281 0.420 2.783 6.5 27.7 1.5
H15 -1.798 1.012 1.558 0.9 -0.7 -0.8
H16 -0.984 0.713 0.010 0.5 -0.9 0.8
H17 -2.656 -2.359 0.706 0.8 -0.6 0.6
H18 -2.485 -1.065 -0.502 0.0 0.0 1.5
H19 -3.345 -0.751 1.023 0.2 -0.5 -0.5